Geometry, computed (gas phase, Å, at the energy minimum)

22
C6H12BrNO2
H 3.72 0.77 1.60
H -0.96 1.21 0.29
C 0.55 -1.23 -0.04
H 0.72 0.60 -1.19
H 0.02 -0.35 1.87
H -3.36 0.23 -2.16
Br 2.60 -0.80 -1.96
H -3.79 0.84 -0.55
N 3.23 0.22 0.92
H 1.23 -1.95 0.41
H -2.25 0.43 1.22
H -2.50 1.62 -1.49
C 1.35 -0.08 -0.63
H 3.75 -0.45 0.38
O 1.53 1.72 0.89
H 0.03 -1.73 -0.86
O -2.03 -0.24 -0.72
C -0.48 -0.78 1.00
H -1.03 -1.66 1.34
C -2.97 0.66 -1.25
C -1.46 0.25 0.48
C 2.07 0.72 0.44
SMILES: COCCC[C@H](Br)C(N)=O

22
C6H13BrO2
C -0.48 0.05 1.08
H 0.47 1.98 1.25
H 2.13 -1.95 -1.53
O -1.14 2.05 -0.03
H -0.25 3.92 0.08
H 1.36 -0.03 -0.04
C -0.54 1.56 1.15
C 0.35 -0.43 -0.11
H -1.87 3.79 0.81
C -1.24 3.45 -0.02
H 0.56 -1.96 -2.36
H -0.05 -0.33 2.01
C 1.12 -2.37 -1.52
H -0.57 -2.40 -0.18
H -1.69 3.76 -0.96
Br 1.40 -2.72 1.28
H 1.59 -4.15 -0.94
O 1.13 -3.77 -1.70
H -1.49 -0.34 1.00
H -1.12 1.88 2.02
H -0.09 -0.04 -1.03
C 0.42 -1.94 -0.24
SMILES: COCCC[C@H](Br)CO